Deprotonation enthalpies of CCCC(Cl)C(=O)OC, calculated (gas phase, 298.15 K, ±0.5 kcal/mol)

{"ion_formed": "CCC[C-](Cl)C(=O)OC", "atom": "C", "deprotonation_enthalpy_kcal_per_mol": 361.9}